# Computed bond dissociation enthalpies (isolated molecules, 298.15 K, some bonds left out, machine-learned potential, ±0.4 kcal/mol)

## Cc1ccnnc1

bond: radicals formed, bond dissociation enthalpy (kcal/mol)
C-H: [CH2]c1ccnnc1 + [H], 90.5
C-C: [CH3] + [c]1ccnnc1, 103.0
C-H: Cc1[c]nncc1 + [H], 108.0
C-H: Cc1c[c]nnc1 + [H], 108.5
C-H: Cc1[c]cnnc1 + [H], 111.2

## Cc1ccnnn1

C-H: [CH2]c1ccnnn1 + [H], 92.2
C-C: [CH3] + [c]1ccnnn1, 101.1
C-H: Cc1[c]cnnn1 + [H], 110.7

## Cc1ccns1

C-H: [CH2]c1ccns1 + [H], 88.9
C-C: [CH3] + [c]1ccns1, 108.1
C-H: Cc1c[c]ns1 + [H], 110.3
C-H: Cc1[c]cns1 + [H], 116.2

## Cc1cn(C(=O)O)nn1

C-H: [CH2]c1cn(C(=O)O)nn1 + [H], 92.9
C-O: Cc1cn([C]=O)nn1 + [OH], 113.4
C-C: [CH3] + O=C(O)n1c[c]nn1, 113.5
O-H: Cc1cn(C([O])=O)nn1 + [H], 114.9
C-H: Cc1[c]n(C(=O)O)nn1 + [H], 123.3

## Cc1cn[nH]n1

C-H: [CH2]c1cn[nH]n1 + [H], 92.4
C-C: [CH3] + [c]1cn[nH]n1, 111.7
C-H: Cc1[c]n[nH]n1 + [H], 119.4

## Cc1cnc(C#N)o1

C-H: [CH2]c1cnc(C#N)o1 + [H], 88.4
C-C: [CH3] + N#Cc1nc[c]o1, 116.3
C-H: Cc1[c]nc(C#N)o1 + [H], 119.8
C-C: Cc1cn[c]o1 + [C]#N, 133.9

## Cc1cnc(C(C)C)o1

C-C: C[CH]c1ncc(C)o1 + [CH3], 75.7
C-H: C[C](C)c1ncc(C)o1 + [H], 83.9
C-H: [CH2]c1cnc(C(C)C)o1 + [H], 87.6
C-H: [CH2]C(C)c1ncc(C)o1 + [H], 102.6
C-C: Cc1cn[c]o1 + C[CH]C, 110.4
C-C: [CH3] + CC(C)c1nc[c]o1, 114.2
C-H: Cc1[c]nc(C(C)C)o1 + [H], 118.9

## Cc1cnc(C(N)=O)o1

C-H: [CH2]c1cnc(C(N)=O)o1 + [H], 88.4
C-N: Cc1cnc([C]=O)o1 + [NH2], 103.3
C-C: Cc1cn[c]o1 + N[C]=O, 107.6
N-H: Cc1cnc(C([NH])=O)o1 + [H], 115.5
C-C: [CH3] + NC(=O)c1nc[c]o1, 115.7
C-H: Cc1[c]nc(C(N)=O)o1 + [H], 119.4